Conformers, calculated (isolated molecules, atoms numbered as in the SMILES, hydrogens last, from a machine-learned potential, ±0.4 kJ/mol):

**CCc1cnnnc1N(C(=O)c1ccccc1)C(F)(F)F**

conformer	shape	ΔE (kJ/mol)
1	C1-C2-C3-C4 -77°; N7-C8-N9-C10 -117°; C8-N9-C10-O11 -153°; N9-C10-C12-C13 42°; C8-N9-C18-F19 -23°	0.00
2	C1-C2-C3-C4 -63°; N7-C8-N9-C10 -46°; C8-N9-C10-O11 142°; N9-C10-C12-C13 -37°; C8-N9-C18-F19 156°	1.31
3	C1-C2-C3-C4 -45°; N7-C8-N9-C10 44°; C8-N9-C10-O11 -141°; N9-C10-C12-C13 36°; C8-N9-C18-F19 -38°	1.44

**CCc1cnnnc1SC**

conformer	shape	ΔE (kJ/mol)
1	C1-C2-C3-C4 -98°; N7-C8-S9-C10 -1°	0.00
2	C1-C2-C3-C4 0°; N7-C8-S9-C10 0°	0.21

**CCc1coc(SCCc2ccc([Si](C)(C)C[N+](=O)[O-])cc2)n1**

conformer	shape	ΔE (kJ/mol)
1	C1-C2-C3-C4 -116°; O5-C6-S7-C8 -30°; C6-S7-C8-C9 -81°; S7-C8-C9-C10 71°; C8-C9-C10-C11 -89°	0.00
2	C1-C2-C3-C4 -122°; O5-C6-S7-C8 -158°; C6-S7-C8-C9 86°; S7-C8-C9-C10 -68°; C8-C9-C10-C11 -85°	4.07
3	C1-C2-C3-C4 -119°; O5-C6-S7-C8 -30°; C6-S7-C8-C9 -80°; S7-C8-C9-C10 70°; C8-C9-C10-C11 -89°	4.45
4	C1-C2-C3-C4 117°; O5-C6-S7-C8 -176°; C6-S7-C8-C9 76°; S7-C8-C9-C10 -173°; C8-C9-C10-C11 -103°	7.23
5	C1-C2-C3-C4 -118°; O5-C6-S7-C8 -178°; C6-S7-C8-C9 76°; S7-C8-C9-C10 -172°; C8-C9-C10-C11 -104°	7.90

**CCc1csc(Cl)c1Cl**

conformer	shape	ΔE (kJ/mol)
1	C1-C2-C3-C4 0°	0.00
2	C1-C2-C3-C4 -101°	0.32

**CCc1csc(S(=O)(=O)Nc2cncnn2)c1**

conformer	shape	ΔE (kJ/mol)
1	C1-C2-C3-C4 -111°; S5-C6-S7-O8 -160°; C6-S7-N10-C11 -59°; S7-N10-C11-C12 -53°	0.00
2	C1-C2-C3-C4 109°; S5-C6-S7-O8 -163°; C6-S7-N10-C11 -61°; S7-N10-C11-C12 -52°	0.13
3	C1-C2-C3-C4 113°; S5-C6-S7-O8 -159°; C6-S7-N10-C11 -59°; S7-N10-C11-C12 -51°	0.16
4	C1-C2-C3-C4 -3°; S5-C6-S7-O8 -28°; C6-S7-N10-C11 -61°; S7-N10-C11-C12 -53°	0.22

**CCc1csc([N+](=O)[O-])c1C(C)C**

conformer	shape	ΔE (kJ/mol)
1	C1-C2-C3-C4 -102°; S5-C6-N7-O8 -179°; C6-C10-C11-C12 65°	0.00
2	C1-C2-C3-C4 79°; S5-C6-N7-O8 -13°; C6-C10-C11-C12 104°	4.10